Relaxed molecules: calculated positions (Å); atoms in the order of the SMILES, hydrogens last

atom,x (Å),y (Å),z (Å)
C1,-0.461,-1.152,1.003
C2,0.362,-0.120,0.810
Br3,1.722,0.223,2.094
C4,0.366,0.827,-0.301
C5,-0.212,0.663,-1.489
F6,-0.899,-0.436,-1.818
H7,-1.244,-1.356,0.290
H8,-0.361,-1.789,1.866
H9,0.905,1.754,-0.168
H10,-0.178,1.388,-2.288

SMILES: C=C(Br)/C=C\F

atom,x (Å),y (Å),z (Å)
C1,0.628,1.239,3.169
S2,-0.473,2.235,2.159
O3,-1.652,1.396,1.851
C4,0.574,2.302,0.661
C5,1.016,0.943,0.197
O6,2.186,0.585,0.416
C7,0.048,0.100,-0.444
C8,0.402,-1.147,-0.856
O9,1.625,-1.634,-0.703
C10,-0.542,-2.127,-1.477
C11,-1.388,-1.588,-2.603
O12,-1.383,-0.474,-3.048
O13,-2.191,-2.563,-3.075
H14,0.142,1.143,4.136
H15,0.758,0.261,2.712
H16,1.585,1.747,3.273
H17,-0.057,2.796,-0.075
H18,1.437,2.919,0.903
H19,-0.960,0.453,-0.584
H20,2.146,-0.919,-0.249
H21,0.024,-2.978,-1.853
H22,-1.221,-2.518,-0.716
H23,-2.705,-2.170,-3.790

SMILES: C[S@](=O)CC(=O)/C=C(\O)CC(=O)O